**Calculated conformers (isolated molecules, atoms numbered as in the SMILES, hydrogens last, machine-learned potential, ±0.4 kJ/mol)**

CS(=O)(=O)[C@@H]1CCCC[C@H]1NS(=O)(=O)c1ccccc1F:

conformer  shape                                                                                                                                                             relative energy (kJ/mol)
1          C1-S2-C5-C6 68°; C9-C10-N11-S12 -86°; C10-N11-S12-O13 -176°; N11-S12-C15-C16 -90°; S2 on C5 equatorial; N11 on C10 equatorial; hydrogen bond N11-H···O4 1.95 Å    0.0
2          C1-S2-C5-C6 -158°; C9-C10-N11-S12 -166°; C10-N11-S12-O13 145°; N11-S12-C15-C16 124°; S2 on C5 axial; N11 on C10 axial                                             6.2
3          C1-S2-C5-C6 -143°; C9-C10-N11-S12 -34°; C10-N11-S12-O13 -168°; N11-S12-C15-C16 126°; S2 on C5 equatorial; N11 on C10 equatorial; hydrogen bond N11-H···O4 2.18 Å  8.4
4          C1-S2-C5-C6 -73°; C9-C10-N11-S12 -142°; C10-N11-S12-O13 -180°; N11-S12-C15-C16 113°; S2 on C5 axial; N11 on C10 axial                                             9.6
5          C1-S2-C5-C6 -166°; C9-C10-N11-S12 -148°; C10-N11-S12-O13 177°; N11-S12-C15-C16 -126°                                                                              14.4

NCc1nc(F)cs1:

conformer  shape                               relative energy (kJ/mol)
1          H9-N1-C2-C3 58°; N1-C2-C3-N4 -1°    0.0
2          H9-N1-C2-C3 176°; N1-C2-C3-N4 -71°  2.8
3          H9-N1-C2-C3 66°; N1-C2-C3-N4 110°   9.7

c1coc([C@@H]2CC[C@@H](c3ccncc3)C2)c1:

conformer  shape                                relative energy (kJ/mol)
1          O3-C4-C5-C6 175°; C7-C8-C9-C10 56°   0.0
2          O3-C4-C5-C6 58°; C7-C8-C9-C10 66°    0.2
3          O3-C4-C5-C6 59°; C7-C8-C9-C10 -177°  1.6
4          O3-C4-C5-C6 56°; C7-C8-C9-C10 97°    2.4
5          O3-C4-C5-C6 54°; C7-C8-C9-C10 52°    3.0

c1coc([C@@H]2CC[C@H](c3ccncc3)C2)c1:

conformer  shape                                 relative energy (kJ/mol)
1          O3-C4-C5-C6 59°; C7-C8-C9-C10 121°    0.0
2          O3-C4-C5-C6 62°; C7-C8-C9-C10 -61°    0.3
3          O3-C4-C5-C6 57°; C7-C8-C9-C10 123°    1.4
4          O3-C4-C5-C6 -65°; C7-C8-C9-C10 129°   1.9
5          O3-C4-C5-C6 -180°; C7-C8-C9-C10 -51°  2.0

CC(=O)[C@@H]1C[C@@H]1[C@H](CCO)n1nc2c(n1)NCNC2:

conformer  shape                                                                                                                           relative energy (kJ/mol)
1          C1-C2-C4-C5 -159°; C5-C6-C7-C8 -146°; C6-C7-C8-C9 -40°; C7-C8-C9-O10 -74°; C8-C9-O10-H32 42°; hydrogen bond O10-H···N15 1.90 Å  0.0
2          C1-C2-C4-C5 -158°; C5-C6-C7-C8 -150°; C6-C7-C8-C9 -178°; C7-C8-C9-O10 -179°; C8-C9-O10-H32 67°                                  7.7
3          C1-C2-C4-C5 -151°; C5-C6-C7-C8 -163°; C6-C7-C8-C9 69°; C7-C8-C9-O10 -73°; C8-C9-O10-H32 -61°                                    7.9
4          C1-C2-C4-C5 -161°; C5-C6-C7-C8 -173°; C6-C7-C8-C9 59°; C7-C8-C9-O10 59°; C8-C9-O10-H32 169°                                     11.4
5          C1-C2-C4-C5 -162°; C5-C6-C7-C8 -148°; C6-C7-C8-C9 -61°; C7-C8-C9-O10 179°; C8-C9-O10-H32 63°                                    12.2

C#CCC/N=C(/CCC#N)OC:

conformer  shape                                                                                        relative energy (kJ/mol)
1          C2-C3-C4-N5 -180°; C3-C4-N5-C6 -180°; N5-C6-C7-C8 0°; C6-C7-C8-C9 -180°; N5-C6-O11-C12 180°  0.0
2          C2-C3-C4-N5 -64°; C3-C4-N5-C6 171°; N5-C6-C7-C8 2°; C6-C7-C8-C9 179°; N5-C6-O11-C12 -177°    1.9
3          C2-C3-C4-N5 178°; C3-C4-N5-C6 85°; N5-C6-C7-C8 0°; C6-C7-C8-C9 -179°; N5-C6-O11-C12 176°     2.1
4          C2-C3-C4-N5 60°; C3-C4-N5-C6 82°; N5-C6-C7-C8 1°; C6-C7-C8-C9 -179°; N5-C6-O11-C12 172°      5.1
5          C2-C3-C4-N5 65°; C3-C4-N5-C6 -158°; N5-C6-C7-C8 9°; C6-C7-C8-C9 71°; N5-C6-O11-C12 178°      5.4